# Electron affinities of radicals (computed, gas phase, 298.15 K, ±2 kJ/mol)

radical: anion, electron affinity (kJ/mol)
C=C(C)[CH]C(=O)CC(O)OC: C=C(C)[CH-]C(=O)CC(O)OC, 218.8
C=C(C)CC(=O)[CH]C(O)OC: C=C(C)CC(=O)[CH-]C(O)OC, 247.2
C=C(C)CC(=O)CC([O])OC: C=C(C)CC(=O)CC([O-])OC, 270.9
NC(Br)C(=O)[N]CS: NC(Br)C(=O)[N-]CS, 338.3
NC(Br)C(=O)NC[S]: NC(Br)C(=O)NC[S-], 263.1
C=CC1CCC1B([O])O: C=CC1CCC1B([O-])O, 296.4
[O]B(O)N(O)c1nnn[nH]1: [O-]B(O)N(O)c1nnn[nH]1, 399.1
[O]N(B(O)O)c1nnn[nH]1: [O-]N(B(O)O)c1nnn[nH]1, 229.1
OB(O)N(O)C1=NN=N[N]1: OB(O)N(O)c1nnn[n-]1, 372.6
COC1CO[C](S(C)(=O)=O)C1: COC1CO[C-](S(C)(=O)=O)C1, 155.0
[CH2]S(=O)(=O)C1CC(OC)CO1: [CH2-]S(=O)(=O)C1CC(OC)CO1, 227.3
O=C([N]c1c2ccccc2cc2cnccc12)c1cccnc1: O=C([N-]c1c2ccccc2cc2cnccc12)c1cccnc1, 294.9